**Calculated acidities (gas phase, 298.15 K, ±0.6 kcal/mol)**

**COCCC(C)S(C)(=O)=O**

ion formed: atom | deprotonation enthalpy (kcal/mol)
[CH2-]S(=O)(=O)C(C)CCOC: C | 365.3
COCC[C-](C)S(C)(=O)=O: C | 369.4

**COC(=O)C(N)C(=O)NCc1ccccc1**

COC(=O)[C-](N)C(=O)NCc1ccccc1: C | 344.9
COC(=O)C(N)C(=O)[N-]Cc1ccccc1: N | 349.0
COC(=O)C([NH-])C(=O)NCc1ccccc1: N | 370.4

**COC(=O)c1cccc(NCO)c1**

COC(=O)c1cccc([N-]CO)c1: N | 354.6
COC(=O)c1cccc(NC[O-])c1: O | 360.4

**Sc1ccnc(-c2ccccc2)n1**

[S-]c1ccnc(-c2ccccc2)n1: S | 329.3